## Bonds broken and formed (computed, gas phase, 298.15 K, bond dissociation enthalpies in kJ/mol, ±3 kJ/mol)

CC(=O)NC1CCC(=O)C(C(C)=O)C1 + S → CC(=O)NS + CC(=O)C1CCCCC1=O; broken N-C in CC(=O)NC1CCC(=O)C(C(C)=O)C1 404.4, S-H in S 380.5; formed N-S in CC(=O)NS 303.6, C-H in CC(=O)C1CCCCC1=O 415.7; ΔH 784.9 - 719.3 = 65.6 kJ/mol